Conformers of CCOc1c(C)ccc(NO)c1N(C)c1cccc(C)c1, computed (isolated molecules, atoms numbered as in the SMILES, hydrogens last, ±0.004 eV)

conformer  shape                                                                                             energy above the lowest (eV)
1          C1-C2-O3-C4 153°; C2-O3-C4-C5 65°; C8-C9-N10-O11 -34°; C9-N10-O11-H33 125°; C9-C12-N13-C14 97°    0.000
2          C1-C2-O3-C4 170°; C2-O3-C4-C5 80°; C8-C9-N10-O11 39°; C9-N10-O11-H33 -125°; C9-C12-N13-C14 112°   0.009
3          C1-C2-O3-C4 -69°; C2-O3-C4-C5 116°; C8-C9-N10-O11 35°; C9-N10-O11-H33 -126°; C9-C12-N13-C14 122°  0.029
4          C1-C2-O3-C4 79°; C2-O3-C4-C5 76°; C8-C9-N10-O11 -26°; C9-N10-O11-H33 123°; C9-C12-N13-C14 117°    0.072
5          C1-C2-O3-C4 46°; C2-O3-C4-C5 60°; C8-C9-N10-O11 38°; C9-N10-O11-H33 -125°; C9-C12-N13-C14 114°    0.100